Isomers (calculated, gas phase, 298.15 K)

C15H19NO2 (±0.3 kcal/mol):

| isomer | relative enthalpy (kcal/mol) |
| --- | --- |
| O=[N+]([O-])c1ccc([C@@H]2CC[C@H](C3CCC3)C2)cc1 | 0.0 |
| O=[N+]([O-])c1ccc([C@@H]2CC[C@@H](C3CCC3)C2)cc1 | 0.2 |

C7H10F3NO3 (±0.6 kcal/mol):

| isomer | relative enthalpy (kcal/mol) |
| --- | --- |
| O=C(O)[C@@H]1CCN[C@@H](OC(F)(F)F)C1 | 0.0 |
| CC(=O)OCC(=O)N(C)CC(F)(F)F | 10.0 |
| COC(=O)CC(=O)N(C)CC(F)(F)F | 11.8 |
| CN(C)CC(=O)OC(=O)CC(F)(F)F | 20.7 |
| CC(=O)N1COC[C@@H]1COC(F)(F)F | 23.7 |
| CC(=O)CCC(=N)OCOC(F)(F)F | 24.0 |
| COC(=O)[C@@H]1CN(C(F)(F)F)CCO1 | 27.4 |
| CN(C)[C@@H]1C(=O)OC[C@H]1OC(F)(F)F | 30.0 |
| CN(C)[C@@H]1COC(=O)[C@H]1OC(F)(F)F | 32.2 |
| CO/C(COC(F)(F)F)=N/CC(C)=O | 38.6 |
| CC(=O)ON1CCO[C@@H](C(F)(F)F)C1 | 56.3 |
| NC(=O)[C@@]1(F)CCOO[C@@H](C(F)F)C1 | 77.1 |

C13H23F2N (±0.3 kcal/mol):

| isomer | relative enthalpy (kcal/mol) |
| --- | --- |
| CC(C)(CN[C@@H]1CC[C@H]2CC[C@H]2C1)C(F)F | 0.0 |
| CC(C)(CN[C@@H]1CC[C@@H]2CC[C@@H]2C1)C(F)F | 0.7 |
| CC(C)(CN[C@@H]1CC[C@H]2CC[C@@H]2C1)C(F)F | 5.3 |
| CC(C)(CN[C@@H]1CC[C@@H]2CC[C@H]2C1)C(F)F | 6.4 |

C8H16N2O2 (±0.2 kcal/mol):

| isomer | relative enthalpy (kcal/mol) |
| --- | --- |
| CC(=O)N[C@@H]1C[C@@H](N(C)C)CO1 | 0.0 |
| CC(=O)N[C@@H]1C[C@H](N(C)C)CO1 | 0.7 |

C9H11N3O2 (±0.2 kcal/mol):

| isomer | relative enthalpy (kcal/mol) |
| --- | --- |
| NC[N@@]1C[C@@H]1c1ccc([N+](=O)[O-])cc1 | 0.0 |
| NC[N@@]1C[C@H]1c1ccc([N+](=O)[O-])cc1 | 3.9 |

C13H22N4 (±0.3 kcal/mol):

| isomer | relative enthalpy (kcal/mol) |
| --- | --- |
| CN[C@@H]1CCc2nc(N)ncc2[C@H]1C(C)(C)C | 0.0 |
| CN[C@@H]1CCc2nc(N)ncc2[C@@H]1C(C)(C)C | 3.1 |